**Geometry of C[Si](C)(C)/C=C/C=C\C=C/c1ccc(F)cc1, C15H19FSi, calculated (isolated molecules, Å, at the energy minimum)**

Rotational constants (GHz): 1.421, 0.104, 0.101

36
C[Si](C)(C)/C=C/C=C\C=C/c1ccc(F)cc1 C15H19FSi
C -2.199 -4.136 2.393
F -1.917 -7.368 0.822
H 0.534 3.844 1.146
H 3.728 3.090 -1.586
H -1.118 -1.740 3.070
H 0.345 1.387 0.308
C -0.518 -4.045 0.680
C -1.044 -1.980 2.015
H -0.166 -5.899 -0.373
C 0.600 2.128 -1.642
H -0.682 5.134 -1.387
H 3.530 4.835 -1.770
H -3.169 -6.049 2.653
C -1.699 -6.072 1.102
C -0.737 -5.385 0.387
C 0.307 5.149 -1.845
C -0.792 -1.049 -0.283
H -0.478 -0.252 -2.193
C 0.210 1.194 -0.751
H -1.191 -1.956 -0.719
H 2.121 3.072 1.074
H 0.451 1.884 -2.694
H -0.630 0.011 1.603
C -0.793 -0.964 1.164
H 1.986 4.824 0.951
Si 1.373 3.760 -1.191
H 0.761 6.120 -1.638
H 0.254 -3.506 0.150
H 3.008 3.748 -3.054
C -0.378 -0.077 -1.127
C -2.435 -5.474 2.109
H 0.176 5.068 -2.925
C -1.256 -3.393 1.674
C 1.514 3.882 0.667
C 3.067 3.868 -1.971
H -2.764 -3.653 3.180